Calculated heats of reaction (gas phase, 298.15 K, from a machine-learned potential, ±0.7 kcal/mol)

| reaction | ΔH (kcal/mol) |
| --- | --- |
| OC(F)(F)c1nnon1 + methane (C) -> Cc1nnon1 + OC(F)F | -6.4 |
| OC(S)Cc1cnoc1 + nitric acid (O[N+](=O)[O-]) -> O=[N+]([O-])c1oncc1CC(O)S + water (O) | -21.3 |